Torsional energies, calculated (gas phase, the rest relaxed at each angle, atoms numbered as in the SMILES, hydrogens last, ±0.004 eV)

**[SiH3]c1cccc(CCl)c1**

| C5-C6-C7-Cl8 angle (degrees) | torsional energy (eV) |
| --- | --- |
| 0 | 0.048 |
| 30 | 0.034 |
| 60 | 0.010 |
| 90 | 0.000 |
| 120 | 0.013 |
| 150 | 0.037 |
| 180 | 0.052 |
| 210 | 0.037 |
| 240 | 0.013 |
| 270 | 0.000 |
| 300 | 0.010 |
| 330 | 0.034 |

**O/C=C/Cl**

| H5-O1-C2-C3 angle (degrees) | torsional energy (eV) |
| --- | --- |
| 0 | 0.000 |
| 30 | 0.044 |
| 60 | 0.124 |
| 90 | 0.147 |
| 120 | 0.100 |
| 150 | 0.047 |
| 180 | 0.031 |
| 210 | 0.047 |
| 240 | 0.100 |
| 270 | 0.147 |
| 300 | 0.124 |
| 330 | 0.044 |

**N#Cc1ccc(C(=O)C2CC2)cc1**

| C6-C7-C9-C10 angle (degrees) | torsional energy (eV) |
| --- | --- |
| 0 | 0.264 |
| 30 | 0.222 |
| 60 | 0.188 |
| 90 | 0.075 |
| 120 | 0.011 |
| 150 | 0.003 |
| 180 | 0.020 |
| 210 | 0.003 |
| 240 | 0.011 |
| 270 | 0.075 |
| 300 | 0.188 |
| 330 | 0.222 |